## Bond strengths (calculated, isolated molecules, 298.15 K, ±0.5 kcal/mol)

### CC(=O)NCNS(C)(=O)=O

bond: radicals formed, bond dissociation enthalpy (kcal/mol)
C-C: methyl radical ([CH3]) + CS(=O)(=O)NCN[C]=O, 90.4
C-N: acetyl radical (C[C]=O) + CS(=O)(=O)NC[NH], 99.6
C-N: CC([NH])=O + [CH2]NS(C)(=O)=O, 96.0
C-N: [CH2]NC(C)=O + CS([NH])(=O)=O, 86.8
N-S: CC(=O)NC[NH] + C[S](=O)=O, 78.1
C-S: CC(=O)NCN[S](=O)=O + methyl radical ([CH3]), 75.6
C-H: [CH2]C(=O)NCNS(C)(=O)=O + hydrogen atom ([H]), 98.4
N-H: CC(=O)[N]CNS(C)(=O)=O + hydrogen atom ([H]), 110.1
C-H: CC(=O)N[CH]NS(C)(=O)=O + hydrogen atom ([H]), 94.6
N-H: CC(=O)NC[N]S(C)(=O)=O + hydrogen atom ([H]), 105.5
C-H: [CH2]S(=O)(=O)NCNC(C)=O + hydrogen atom ([H]), 104.3

### NC(CF)C(=O)NCC1CO1

C-N: amino radical ([NH2]) + O=C([CH]CF)NCC1CO1, 84.5
C-C: N[CH]C(=O)NCC1CO1 + [CH2]F, 76.5
C-F: [CH2]C(N)C(=O)NCC1CO1 + fluorine atom ([F]), 113.6
C-C: N[CH]CF + O=[C]NCC1CO1, 81.3
C-N: NC([C]=O)CF + [NH]CC1CO1, 99.9
C-N: [NH]C(=O)C(N)CF + [CH2]C1CO1, 97.4
C-C: [CH2]NC(=O)C(N)CF + [CH]1CO1, 89.8
N-H: [NH]C(CF)C(=O)NCC1CO1 + hydrogen atom ([H]), 101.3
C-H: N[C](CF)C(=O)NCC1CO1 + hydrogen atom ([H]), 85.6
C-H: NC([CH]F)C(=O)NCC1CO1 + hydrogen atom ([H]), 100.6
N-H: NC(CF)C(=O)[N]CC1CO1 + hydrogen atom ([H]), 111.7
C-H: NC(CF)C(=O)N[CH]C1CO1 + hydrogen atom ([H]), 92.7
C-H: NC(CF)C(=O)NC[C]1CO1 + hydrogen atom ([H]), 103.4
C-H: NC(CF)C(=O)NCC1[CH]O1 + hydrogen atom ([H]), 104.1

### C#CCOCCc1ccccc1

C-C: [C]#C + [CH2]OCCc1ccccc1, 119.5
C-O: C#C[CH2] + [O]CCc1ccccc1, 72.2
C-O: C#CC[O] + [CH2]Cc1ccccc1, 87.8
C-C: C#CCO[CH2] + benzyl radical ([CH2]c1ccccc1), 75.7
C-C: C#CCOC[CH2] + phenyl radical ([c]1ccccc1), 103.6
C-H: [C]#CCOCCc1ccccc1 + hydrogen atom ([H]), 133.0
C-H: C#C[CH]OCCc1ccccc1 + hydrogen atom ([H]), 85.7
C-H: C#CCO[CH]Cc1ccccc1 + hydrogen atom ([H]), 96.1
C-H: C#CCOC[CH]c1ccccc1 + hydrogen atom ([H]), 88.8
C-H: C#CCOCCc1[c]cccc1 + hydrogen atom ([H]), 112.5
C-H: C#CCOCCc1c[c]ccc1 + hydrogen atom ([H]), 112.6
C-H: C#CCOCCc1cc[c]cc1 + hydrogen atom ([H]), 112.9